**Computed conformers (gas phase, atoms numbered as in the SMILES, hydrogens last, ±0.4 kJ/mol)**

CS[C@@H]1CCC[C@]1(C)NC(=O)[C@@H](CO)c1nnnc(F)c1O

conformer	shape	energy above the lowest (kJ/mol)
1	C1-S2-C3-C4 -52°; C6-C7-N9-C10 68°; C7-N9-C10-O11 -3°; N9-C10-C12-C13 -178°; C10-C12-C13-O14 53°; hydrogen bond N9-H···N16 2.28 Å; hydrogen bond O14-H···O11 1.89 Å; hydrogen bond O22-H···O14 1.61 Å	0.00
2	C1-S2-C3-C4 -54°; C6-C7-N9-C10 59°; C7-N9-C10-O11 1°; N9-C10-C12-C13 111°; C10-C12-C13-O14 -59°; hydrogen bond O22-H···O11 1.60 Å	13.61
3	C1-S2-C3-C4 -86°; C6-C7-N9-C10 -46°; C7-N9-C10-O11 3°; N9-C10-C12-C13 96°; C10-C12-C13-O14 -62°; hydrogen bond O22-H···O11 1.61 Å	16.32
4	C1-S2-C3-C4 -53°; C6-C7-N9-C10 63°; C7-N9-C10-O11 -3°; N9-C10-C12-C13 113°; C10-C12-C13-O14 -166°; hydrogen bond O22-H···O11 1.61 Å	18.23
5	C1-S2-C3-C4 -54°; C6-C7-N9-C10 62°; C7-N9-C10-O11 -2°; N9-C10-C12-C13 110°; C10-C12-C13-O14 177°; hydrogen bond O22-H···O11 1.63 Å	19.77

CS[C@@H]1CCC[C@]1(C)NC(=O)[C@H](CO)c1nnnc(F)c1O

conformer	shape	energy above the lowest (kJ/mol)
1	C1-S2-C3-C4 -164°; C6-C7-N9-C10 56°; C7-N9-C10-O11 -2°; N9-C10-C12-C13 14°; C10-C12-C13-O14 -62°; hydrogen bond N9-H···O14 2.06 Å; hydrogen bond O14-H···N16 2.03 Å; hydrogen bond O22-H···O11 1.61 Å	0.00
2	C1-S2-C3-C4 -73°; C6-C7-N9-C10 -170°; C7-N9-C10-O11 -3°; N9-C10-C12-C13 -170°; C10-C12-C13-O14 -56°; hydrogen bond N9-H···N16 2.25 Å; hydrogen bond O14-H···O11 1.85 Å; hydrogen bond O22-H···O14 1.60 Å	7.95
3	C1-S2-C3-C4 -79°; C6-C7-N9-C10 -164°; C7-N9-C10-O11 -11°; N9-C10-C12-C13 29°; C10-C12-C13-O14 173°; hydrogen bond O14-H···N16 2.18 Å; hydrogen bond O22-H···O11 1.67 Å	19.22
4	C1-S2-C3-C4 -76°; C6-C7-N9-C10 -166°; C7-N9-C10-O11 -7°; N9-C10-C12-C13 21°; C10-C12-C13-O14 54°; hydrogen bond O22-H···O11 1.63 Å	27.43
5	C1-S2-C3-C4 -79°; C6-C7-N9-C10 62°; C7-N9-C10-O11 1°; N9-C10-C12-C13 17°; C10-C12-C13-O14 57°; hydrogen bond O22-H···O11 1.64 Å	32.44

CCc1ncc(COC#Cc2nsnc2C(=O)OC)cc1[N+](=O)[O-]

conformer	shape	energy above the lowest (kJ/mol)
1	C1-C2-C3-N4 81°; C5-C6-C7-O8 -84°; C6-C7-O8-C9 -69°; N14-C15-C16-O17 171°; C15-C16-O18-C19 -179°	0.00
2	C1-C2-C3-N4 107°; C5-C6-C7-O8 79°; C6-C7-O8-C9 65°; N14-C15-C16-O17 178°; C15-C16-O18-C19 179°	0.48
3	C1-C2-C3-N4 83°; C5-C6-C7-O8 106°; C6-C7-O8-C9 -61°; N14-C15-C16-O17 146°; C15-C16-O18-C19 -179°	6.04
4	C1-C2-C3-N4 82°; C5-C6-C7-O8 97°; C6-C7-O8-C9 -71°; N14-C15-C16-O17 -177°; C15-C16-O18-C19 -179°	8.27
5	C1-C2-C3-N4 -82°; C5-C6-C7-O8 127°; C6-C7-O8-C9 -176°; N14-C15-C16-O17 178°; C15-C16-O18-C19 -180°	18.53

CNc1c(Cc2cccnc2)cccc1[P@@](C)CNC(C)=O

conformer	shape	energy above the lowest (kJ/mol)
1	C1-N2-C3-C4 -71°; C3-C4-C5-C6 99°; C4-C5-C6-C7 13°; C14-C15-P16-C17 -7°; C15-P16-C18-N19 -49°	0.00
2	C1-N2-C3-C4 69°; C3-C4-C5-C6 -103°; C4-C5-C6-C7 -3°; C14-C15-P16-C17 -7°; C15-P16-C18-N19 -49°	1.46
3	C1-N2-C3-C4 72°; C3-C4-C5-C6 -102°; C4-C5-C6-C7 -5°; C14-C15-P16-C17 5°; C15-P16-C18-N19 159°; hydrogen bond N2-H···O22 2.08 Å	2.58
4	C1-N2-C3-C4 73°; C3-C4-C5-C6 142°; C4-C5-C6-C7 -62°; C14-C15-P16-C17 -48°; C15-P16-C18-N19 -175°	7.27
5	C1-N2-C3-C4 81°; C3-C4-C5-C6 67°; C4-C5-C6-C7 53°; C14-C15-P16-C17 -3°; C15-P16-C18-N19 -47°	20.33